Reaction enthalpies from bond strengths, calculated (gas phase, 298.15 K, bond dissociation enthalpies in kcal/mol, from a machine-learned potential, ±0.5 kcal/mol)

O=CN1CC(CO)CC1=O + chlorine, ClCl -> O=CN1CC(CO)C(Cl)C1=O + hydrogen chloride, Cl; broken C-H in O=CN1CC(CO)CC1=O 94.9, Cl-Cl in chlorine, ClCl 57.8; formed C-Cl in O=CN1CC(CO)C(Cl)C1=O 76.4, H-Cl in hydrogen chloride, Cl 103.0; ΔH 152.7 - 179.4 = -26.7 kcal/mol

C=C(C)C1=CC(=O)OC1=O + bromine, BrBr -> C=C(C)Br + O=C1C=C(Br)C(=O)O1; broken C-C in C=C(C)C1=CC(=O)OC1=O 123.4, Br-Br in bromine, BrBr 46.0; formed C-Br in C=C(C)Br 79.0, C-Br in O=C1C=C(Br)C(=O)O1 85.2; ΔH 169.4 - 164.2 = 5.2 kcal/mol

C=CC1=CC(=O)OC1=O + hydrogen sulfide, S -> C=CS + O=C1C=CC(=O)O1; broken C-C in C=CC1=CC(=O)OC1=O 125.3, S-H in hydrogen sulfide, S 90.9; formed C-S in C=CS 86.2, C-H in O=C1C=CC(=O)O1 118.9; ΔH 216.2 - 205.1 = 11.1 kcal/mol

CC(=O)CC1=CC(=O)OC1=O + hydrogen sulfide, S -> CC(=O)CS + O=C1C=CC(=O)O1; broken C-C in CC(=O)CC1=CC(=O)OC1=O 105.9, S-H in hydrogen sulfide, S 90.9; formed C-S in CC(=O)CS 68.3, C-H in O=C1C=CC(=O)O1 118.9; ΔH 196.8 - 187.2 = 9.6 kcal/mol